Computed geometry and vibrations (isolated molecules, Å, at the energy minimum)

C=C/C=C/C(=O)OC(F)(F)F, C6H5F3O2

16
C6H5F3O2
F -0.2603 -3.1275 2.3690
C 0.2560 -0.8738 0.7664
C -0.2427 0.3689 0.1677
F -0.2191 -1.8110 4.0639
C 0.2507 -2.0034 2.8429
O -0.1232 -0.9152 2.1044
H -1.0111 2.5443 -1.2289
C -0.2065 2.0411 -3.1063
H -0.5525 2.9357 -3.6013
H -0.7979 1.0459 0.8002
O 0.8862 -1.7395 0.2381
C -0.0017 0.6250 -1.1272
F 1.5654 -2.1298 2.9144
C -0.4534 1.8194 -1.8090
H 0.5618 -0.1044 -1.6983
H 0.3481 1.3242 -3.6964

Frequencies (harmonic, cm-1): 39, 77, 87, 116, 174, 194, 222, 274, 346, 382, 441, 506, 559, 611, 637, 674, 750, 793, 877, 881, 952, 965, 989, 998, 1041, 1142, 1205, 1240, 1264, 1286, 1303, 1319, 1335, 1460, 1646, 1694, 1830, 3153, 3165, 3174, 3209, 3251
Zero-point energy: 66.1 kcal/mol
Entropy at 298.15 K (vibrations below 60 cm^-1 counted as 60): 427.6 J/(mol K)
Rotational constants (GHz): 3.642, 0.429, 0.411

C=C/C=C\C(=O)OC(F)(F)F, C6H5F3O2

16
C6H5F3O2
C 0.4845 -0.8770 3.1427
H -0.7078 1.0392 -3.8516
F 1.4723 -1.7116 2.8631
F -0.2010 -1.3655 4.1622
C -0.9155 0.1973 -1.3351
C -1.0232 -0.2282 -0.0622
O -0.3945 -0.7530 2.1038
C 0.0880 -0.2550 0.8943
H 1.0893 1.4683 -3.7941
O 1.2268 0.0715 0.7406
C 0.2141 1.0914 -3.2868
H 1.1880 0.7568 -1.4471
H -1.9712 -0.5832 0.3112
H -1.8160 0.1599 -1.9384
F 0.9999 0.2867 3.5031
C 0.2663 0.7024 -2.0056

Frequencies (harmonic, cm-1): 30, 71, 104, 115, 131, 213, 276, 318, 334, 387, 443, 537, 568, 601, 635, 711, 766, 799, 838, 887, 922, 956, 982, 1003, 1048, 1142, 1169, 1246, 1264, 1271, 1290, 1318, 1406, 1483, 1634, 1686, 1827, 3147, 3155, 3219, 3222, 3249
Zero-point energy: 66.3 kcal/mol
Entropy at 298.15 K (vibrations below 60 cm^-1 counted as 60): 424.9 J/(mol K)
Rotational constants (GHz): 3.378, 0.486, 0.459

CSc1cc(C(=O)O)no1, C5H5NO3S

15
C5H5NO3S
C -0.1663 0.2186 -1.0536
O 0.1503 2.5228 2.8064
H -0.1289 -2.9158 -2.8581
S -0.3022 -0.5976 -2.5730
H -0.0224 3.0827 2.0365
C 0.0589 -0.1814 0.2287
H -0.8563 -2.5529 -1.2815
C -0.0689 -2.2805 -1.9788
H 0.9091 -2.3927 -1.5187
C 0.2280 1.2485 2.4044
H 0.2163 -1.1666 0.6226
O -0.3113 1.5606 -1.1090
N -0.1794 2.0725 0.1708
O 0.4359 0.3430 3.1603
C 0.0371 1.0386 0.9430

Frequencies (harmonic, cm-1): 58, 86, 119, 124, 208, 214, 295, 344, 366, 518, 562, 599, 629, 660, 736, 746, 780, 813, 963, 985, 987, 1007, 1013, 1092, 1180, 1254, 1354, 1363, 1475, 1476, 1492, 1507, 1577, 1844, 3056, 3152, 3162, 3301, 3724
Zero-point energy: 64.1 kcal/mol
Entropy at 298.15 K (vibrations below 60 cm^-1 counted as 60): 407.9 J/(mol K)
Rotational constants (GHz): 3.090, 0.609, 0.511

N/C(=C/c1cccc(/C=N/O)c1)CCC=O, C12H14N2O2

30
C12H14N2O2
N 0.0224 -3.2705 -1.4340
H -0.7400 -3.4846 -2.0535
C -1.5624 -0.2481 0.1981
C -0.0743 -2.0691 -0.7481
O 1.7674 4.1928 1.1764
C 2.1174 -0.7953 -1.0363
H 3.6044 -0.9679 -2.6558
H 0.9949 -1.0387 0.7705
H -2.1263 -1.9237 -1.0388
C 1.2171 -1.6241 -0.1186
C -1.2613 -1.4419 -0.5931
O 2.8509 -2.7683 -2.2105
H -2.5529 2.8489 2.3527
N 1.0862 3.0072 0.8688
C -0.6854 0.8240 0.3671
H 1.7634 -2.5132 0.2007
H -4.1620 0.9886 2.0258
C -2.8291 -0.1536 0.8036
H 0.2707 0.8396 -0.1303
H 1.5466 -0.0481 -1.5963
H 2.6324 4.0435 0.7895
C -1.0293 1.9304 1.1490
C -0.1017 3.0464 1.3374
C -2.2826 1.9898 1.7532
H 2.8401 -0.2197 -0.4491
H 0.9328 -3.4723 -1.8168
C 2.9135 -1.5721 -2.0428
H -3.5326 -0.9653 0.6710
C -3.1836 0.9451 1.5683
H -0.4368 3.9201 1.8917

Frequencies (harmonic, cm-1): 22, 52, 63, 86, 92, 118, 148, 159, 188, 204, 248, 292, 319, 334, 367, 378, 393, 441, 452, 474, 492, 588, 597, 622, 645, 659, 663, 707, 721, 792, 820, 836, 856, 898, 914, 919, 965, 968, 983, 991, 1009, 1016, 1052, 1085, 1111, 1150, 1186, 1197, 1209, 1240, 1254, 1282, 1315, 1333, 1350, 1362, 1390, 1421, 1438, 1444, 1451, 1473, 1496, 1517, 1622, 1646, 1660, 1679, 1696, 1776, 2941, 3024, 3054, 3066, 3121, 3121, 3131, 3174, 3182, 3201, 3237, 3549, 3669, 3845
Zero-point energy: 152.5 kcal/mol
Entropy at 298.15 K (vibrations below 60 cm^-1 counted as 60): 527.1 J/(mol K)
Rotational constants (GHz): 0.665, 0.328, 0.224

N/C(=C\c1cccc(/C=N/O)c1)CCC=O, C12H14N2O2

30
C12H14N2O2
H -2.1206 -2.6594 -4.2522
H 2.0701 -1.0662 2.5272
C -0.0943 0.9683 0.9194
C 0.9019 2.1045 2.8036
H -1.4145 6.0786 2.0925
C 1.6257 0.9566 3.0896
N 0.1798 -0.3882 -1.7996
H 0.4342 -3.5908 -0.9071
N -0.6987 4.3613 2.0427
H -0.8105 0.9715 0.1074
C -1.0542 -3.0533 -2.3587
O -0.2719 -1.8928 -4.3184
C 1.4989 -0.1770 2.2944
C 0.3565 -1.4797 -0.9602
C -1.1562 -2.4850 -3.7449
O -1.5705 5.3241 1.5207
H 0.5322 0.4873 -1.4476
C 0.2781 -2.8120 -1.6498
C -0.7845 3.2775 1.3730
H -1.4688 3.2127 0.5299
C 0.6479 -0.1898 1.1835
H 2.2956 0.9421 3.9380
C 0.0280 2.1089 1.7135
H 1.0826 -2.8889 -2.3856
H -1.2467 -4.1258 -2.4634
H -1.8927 -2.6606 -1.7766
C 0.5407 -1.4070 0.3747
H 0.6823 -2.3429 0.8983
H 0.4355 -0.5635 -2.7594
H 0.9940 2.9898 3.4150

Frequencies (harmonic, cm-1): 32, 43, 52, 88, 93, 134, 139, 151, 170, 197, 244, 281, 315, 327, 361, 383, 408, 451, 456, 493, 525, 581, 618, 628, 663, 676, 681, 714, 744, 780, 813, 836, 872, 904, 928, 936, 954, 971, 976, 999, 1000, 1014, 1044, 1086, 1107, 1146, 1186, 1200, 1216, 1241, 1252, 1287, 1306, 1324, 1349, 1378, 1383, 1420, 1427, 1434, 1450, 1473, 1480, 1525, 1624, 1646, 1661, 1680, 1707, 1777, 2942, 3026, 3042, 3067, 3116, 3117, 3174, 3175, 3178, 3194, 3213, 3535, 3647, 3842
Zero-point energy: 152.6 kcal/mol
Entropy at 298.15 K (vibrations below 60 cm^-1 counted as 60): 528.4 J/(mol K)
Rotational constants (GHz): 0.893, 0.221, 0.183

C#CCCC=C=CS(C)(=O)=O, C8H10O2S

21
C8H10O2S
C 0.5663 -0.8251 -1.8458
H 1.1899 -0.8302 1.3841
H 2.4788 1.3733 1.4639
C 0.9523 -0.5080 -0.6385
C 0.2474 1.2402 3.0307
H 1.6523 1.8947 -0.0076
H 1.2118 -1.1926 -2.6314
O -1.7369 0.2497 -1.2787
H 0.6305 2.9808 1.9367
H -1.3043 -2.8055 -2.9294
C 1.2360 -0.1141 0.5715
S -1.1172 -0.5443 -2.2963
C 1.5419 1.3181 0.9089
C 0.1402 0.6471 4.0746
H -2.8706 -2.0350 -2.5577
H -0.5196 1.8786 1.1881
C 0.4130 1.9286 1.7519
H 0.0288 0.1383 4.9995
O -1.1151 -0.1111 -3.6621
C -1.8372 -2.1559 -2.2407
H -1.7882 -2.5279 -1.2217

Frequencies (harmonic, cm-1): 20, 30, 58, 85, 142, 162, 212, 219, 286, 301, 336, 348, 378, 416, 504, 542, 566, 574, 644, 656, 722, 750, 803, 820, 862, 878, 976, 981, 1004, 1028, 1071, 1123, 1176, 1199, 1232, 1264, 1350, 1352, 1361, 1382, 1428, 1462, 1463, 1484, 1491, 2017, 2175, 3051, 3056, 3061, 3098, 3117, 3162, 3166, 3178, 3193, 3463
Zero-point energy: 101.3 kcal/mol
Entropy at 298.15 K (vibrations below 60 cm^-1 counted as 60): 465.3 J/(mol K)
Rotational constants (GHz): 2.090, 0.427, 0.412